## Computed conformers of O=S(=O)(Nc1nncs1)[C@@]12C[C@@H]3CCCCC[C@@H]3C[C@@H]1CCCO2 (gas phase, atoms numbered as in the SMILES, hydrogens last, machine-learned potential, ±0.004 eV)

conformer: shape, relative energy (eV)
1: O1-S2-N4-C5 162°; S2-N4-C5-N6 146°; O1-S2-C10-C11 169°; S2 on C10 equatorial; O24 on C10 axial; C13 on C12 axial; C17 on C18 equatorial; C21 on C20 equatorial; S2 on C10 axial; C11 on C10 equatorial; C19 on C20 axial, 0.000
2: O1-S2-N4-C5 160°; S2-N4-C5-N6 148°; O1-S2-C10-C11 172°, 0.005
3: O1-S2-N4-C5 135°; S2-N4-C5-N6 65°; O1-S2-C10-C11 170°, 0.193
4: O1-S2-N4-C5 141°; S2-N4-C5-N6 64°; O1-S2-C10-C11 45°; S2 on C10 equatorial; O24 on C10 axial; C13 on C12 axial; C17 on C18 equatorial; C21 on C20 equatorial; S2 on C10 axial; C11 on C10 equatorial; C19 on C20 axial, 0.222